**Conformers (calculated, gas phase, atoms numbered as in the SMILES, hydrogens last, machine-learned potential, ±0.4 kJ/mol)**

NCc1cccc(N)c1

| conformer | shape | relative energy (kJ/mol) |
| --- | --- | --- |
| 1 | H10-N1-C2-C3 -65°; N1-C2-C3-C4 147°; C6-C7-N8-H17 29° | 0.0 |
| 2 | H10-N1-C2-C3 58°; N1-C2-C3-C4 89°; C6-C7-N8-H17 156° | 0.1 |
| 3 | H10-N1-C2-C3 65°; N1-C2-C3-C4 39°; C6-C7-N8-H17 27° | 1.6 |

NCc1cccc(O)c1

| conformer | shape | relative energy (kJ/mol) |
| --- | --- | --- |
| 1 | H10-N1-C2-C3 -67°; N1-C2-C3-C4 145°; C6-C7-O8-H17 -180° | 0.0 |
| 2 | H10-N1-C2-C3 59°; N1-C2-C3-C4 89°; C6-C7-O8-H17 0° | 1.6 |
| 3 | H10-N1-C2-C3 58°; N1-C2-C3-C4 87°; C6-C7-O8-H17 178° | 2.0 |
| 4 | H10-N1-C2-C3 -177°; N1-C2-C3-C4 39°; C6-C7-O8-H17 1° | 2.2 |
| 5 | H10-N1-C2-C3 -67°; N1-C2-C3-C4 -36°; C6-C7-O8-H17 180° | 2.9 |

Nc1ccc(-c2cccc(-c3cccs3)c2)cc1

| conformer | shape | relative energy (kJ/mol) |
| --- | --- | --- |
| 1 | H19-N1-C2-C3 28°; C4-C5-C6-C7 144°; C9-C10-C11-C12 28° | 0.0 |
| 2 | H19-N1-C2-C3 -156°; C4-C5-C6-C7 143°; C9-C10-C11-C12 27° | 0.1 |
| 3 | H19-N1-C2-C3 27°; C4-C5-C6-C7 142°; C9-C10-C11-C12 149° | 0.4 |